**Computed electron affinities of radicals (isolated molecules, 298.15 K, ±0.4 kcal/mol)**

| radical | anion | electron affinity (kcal/mol) |
| --- | --- | --- |
| SC1CC[N]C1 | SC1CC[N-]C1 | 23.0 |
| [S]C1CCNC1 | [S-]C1CCNC1 | 51.7 |
| [S]C1CCN(c2ccccc2)C1 | [S-]C1CCN(c2ccccc2)C1 | 57.6 |